Distorted molecules, calculated positions (Å) and forces (eV/Å, ±0.009). Atoms in the order of the SMILES, hydrogens last

CCC(=O)CC(=O)Cl

Energy above the relaxed shape: 5.960 eV

atom x y z Fx Fy Fz
C1 -0.670 2.148 -0.585 -13.292 -1.690 10.476
C2 -0.293 1.101 0.293 14.314 3.534 -6.467
C3 0.477 0.010 -0.469 -3.607 -4.781 -3.817
O4 0.397 -0.108 -1.710 1.164 1.383 2.447
C5 0.863 -1.554 0.220 2.054 7.839 2.208
C6 -0.261 -2.133 0.940 -3.349 -1.287 -5.085
O7 -1.417 -1.908 0.551 1.822 0.428 2.350
Cl8 0.113 -3.713 1.452 0.291 -1.144 1.524
H9 -1.444 1.817 -1.205 -1.530 -0.627 -0.914
H10 -1.228 3.034 0.084 1.611 -2.042 -1.751
H11 -0.122 2.500 -1.138 11.048 6.460 -9.511
H12 0.729 1.404 0.780 -2.010 0.212 0.713
H13 -0.856 0.696 0.834 -8.385 -5.476 8.253
H14 1.562 -1.931 -0.488 -0.284 -1.404 -0.401
H15 1.496 -1.004 0.981 0.153 -1.402 -0.024

Bond to hydrogen, length, relaxed length, force on H away from its neighbour:
C1–H9 1.045 1.087 1.873
C1–H10 1.243 1.088 -3.122
C1–H11 0.854 1.088 15.903
C2–H12 1.172 1.095 -1.402
C2–H13 0.880 1.092 12.964
C5–H14 1.064 1.090 0.578
C5–H15 1.132 1.091 -0.612

NC(=O)/C=C\C(=O)OCC(F)F

Energy above the relaxed shape: 0.542 eV

atom x y z Fx Fy Fz
N1 -2.783 1.042 0.001 0.025 -0.024 -0.011
C2 -2.666 1.100 1.339 -0.018 0.008 -0.002
O3 -3.522 1.576 2.069 0.000 -0.003 0.004
C4 -1.430 0.564 2.000 0.016 -0.015 -0.010
C5 -0.301 -0.024 1.571 -0.006 -0.008 -0.004
C6 0.132 -0.361 0.201 -0.136 0.076 -0.059
O7 -0.452 -0.172 -0.844 0.003 0.027 0.084
O8 1.340 -0.946 0.251 0.061 -0.155 -0.283
C9 1.878 -1.361 -1.004 -2.574 -1.460 -1.825
C10 2.498 -0.196 -1.737 -0.201 -0.028 -0.217
F11 3.526 0.307 -1.014 -0.002 -0.042 0.035
F12 3.005 -0.667 -2.903 0.025 0.021 0.021
H13 -2.064 0.629 -0.572 -0.016 0.010 0.011
H14 -3.633 1.398 -0.396 0.000 0.010 -0.002
H15 -1.515 0.700 3.069 -0.001 0.011 0.009
H16 0.423 -0.307 2.321 0.013 -0.002 0.012
H17 2.655 -2.084 -0.773 -0.109 -0.091 -0.053
H18 0.950 -1.897 -1.748 2.909 1.677 2.276
H19 1.802 0.611 -1.956 0.011 -0.010 0.014

Bond to hydrogen, length, relaxed length, force on H away from its neighbour:
N1–H13 1.008 1.008 -0.022
N1–H14 1.003 1.003 0.004
C4–H15 1.081 1.081 0.010
C5–H16 1.080 1.080 0.018
C9–H17 1.086 1.086 -0.029
C9–H18 1.305 1.087 -4.056
C10–H19 1.088 1.088 -0.017

CP(C)CC(=N)OCOc1ccccc1

Energy above the relaxed shape: 2.641 eV

atom x y z Fx Fy Fz
C1 -0.361 -1.979 -1.029 1.324 -1.058 -0.517
P2 1.247 -2.648 -0.321 -1.180 -1.232 -2.656
C3 1.109 -2.273 1.368 -2.854 4.047 1.555
C4 2.362 -1.387 -0.984 3.292 -2.130 -0.247
C5 2.237 -0.036 -0.572 -3.240 4.761 -0.577
N6 2.517 0.665 0.485 2.054 -3.491 -0.161
O7 1.401 0.572 -1.524 0.603 1.449 0.862
C8 1.030 2.055 -1.293 0.666 -2.937 -3.103
O9 -0.319 2.094 -1.430 -0.999 0.481 -0.124
C10 -1.133 1.648 -0.412 -0.770 -0.251 1.755
C11 -2.535 1.631 -0.683 4.362 1.615 -5.310
C12 -3.370 1.191 0.219 -3.482 -1.029 2.824
C13 -2.920 0.871 1.497 -0.013 -1.238 2.937
C14 -1.531 0.928 1.904 -5.463 1.633 -7.920
C15 -0.671 1.268 0.905 -0.942 1.487 -3.056
H16 -0.519 -0.977 -0.687 -0.213 0.613 -0.231
H17 -1.126 -2.619 -0.661 -0.837 -0.488 0.391
H18 -0.343 -2.126 -2.141 0.085 0.547 1.013
H19 0.295 -2.772 1.876 -0.231 -0.701 -0.278
H20 1.956 -2.447 1.942 1.763 -0.254 0.862
H21 0.746 -1.138 1.537 1.143 -2.111 -0.330
H22 2.553 -1.536 -2.066 -0.872 0.392 0.486
H23 3.349 -1.689 -0.618 0.136 -0.348 0.340
H24 3.145 -0.042 1.002 -1.021 1.657 -0.231
H25 1.545 2.574 -2.153 -0.933 -0.357 1.100
H26 1.387 2.285 -0.362 0.873 0.885 2.143
H27 -2.801 1.918 -1.773 0.173 -0.486 2.078
H28 -4.457 1.130 -0.025 1.022 -0.029 0.409
H29 -3.670 0.482 2.272 1.103 0.713 -1.280
H30 -1.214 0.642 2.743 2.193 -2.025 6.746
H31 0.328 1.419 1.089 2.262 -0.116 0.521

Bond to hydrogen, length, relaxed length, force on H away from its neighbour:
C1–H16 1.070 1.089 0.531
C1–H17 1.063 1.091 1.031
C1–H18 1.122 1.089 -1.074
C3–H19 1.082 1.090 0.367
C3–H20 1.038 1.090 1.958
C3–H21 1.204 1.090 -2.382
C4–H22 1.109 1.089 -0.677
C4–H23 1.095 1.090 0.332
N6–H24 1.078 1.015 -1.793
C8–H25 1.129 1.085 -1.428
C8–H26 1.023 1.085 2.453
C11–H27 1.158 1.081 -2.116
C12–H28 1.116 1.081 -1.084
C13–H29 1.146 1.079 -1.829
C14–H30 0.941 1.082 7.366
C15–H31 1.027 1.080 2.277

COC(=O)[C@@H](C=O)C[S@@](C)=O

Energy above the relaxed shape: 0.398 eV

atom x y z Fx Fy Fz
C1 -0.483 0.910 -3.045 1.300 -1.608 -1.662
O2 -0.644 0.834 -1.656 -0.238 -0.198 1.101
C3 -1.061 -0.368 -1.167 0.424 1.015 -1.169
O4 -1.375 -1.287 -1.873 -0.037 -0.036 0.305
C5 -1.120 -0.335 0.325 -0.313 -1.377 -0.011
C6 -0.707 -1.691 0.861 0.313 -1.627 -0.347
O7 -0.450 -1.906 2.027 -0.195 0.374 -0.565
C8 -0.396 0.733 1.017 1.223 2.079 0.574
S9 1.429 0.603 0.568 -0.711 0.160 0.156
C10 2.055 0.264 2.228 -3.091 -1.311 0.312
O11 1.521 -0.670 -0.200 0.119 -0.111 0.026
H12 -1.399 0.595 -3.560 0.142 0.366 0.112
H13 -0.165 1.928 -3.314 -0.267 -0.492 0.284
H14 0.321 0.141 -3.378 -1.155 1.377 0.542
H15 -2.171 -0.286 0.570 -0.571 0.176 0.121
H16 -0.692 -2.517 0.080 -0.037 0.750 0.822
H17 -0.703 1.748 0.685 0.099 -0.696 0.339
H18 -0.451 0.637 2.112 -0.213 0.009 -0.455
H19 1.488 -0.657 2.619 1.098 1.277 -0.592
H20 1.855 1.104 2.878 0.048 0.324 0.062
H21 3.065 0.109 2.077 2.065 -0.451 0.044

Bond to hydrogen, length, relaxed length, force on H away from its neighbour:
C1–H12 1.097 1.086 -0.276
C1–H13 1.100 1.084 -0.602
C1–H14 1.161 1.087 -1.867
C5–H15 1.080 1.097 0.591
C6–H16 1.137 1.096 -1.110
C8–H17 1.111 1.085 -0.764
C8–H18 1.101 1.088 -0.443
C10–H19 1.150 1.087 -1.765
C10–H20 1.081 1.088 0.280
C10–H21 1.033 1.087 2.080

CC(=O)CC[SiH2]O

Energy above the relaxed shape: 1.632 eV

atom x y z Fx Fy Fz
C1 1.380 -1.870 1.200 0.102 0.062 0.155
C2 0.598 -0.674 0.733 0.986 -0.925 0.419
O3 0.688 0.399 1.296 0.027 -0.176 0.014
C4 -0.299 -0.872 -0.464 1.669 -0.761 1.569
C5 -1.104 0.337 -0.444 -4.108 -0.949 -6.495
Si6 -0.507 1.966 -0.947 0.743 0.905 0.451
O7 -0.447 2.868 0.415 0.095 0.510 0.009
H8 0.700 -2.561 1.701 -0.003 -0.001 0.003
H9 1.815 -2.403 0.355 -0.001 0.005 -0.024
H10 2.155 -1.563 1.895 0.011 -0.049 0.013
H11 -0.806 -1.835 -0.351 -0.224 0.232 -0.022
H12 0.373 -0.999 -1.321 -0.194 0.282 -0.063
H13 -1.860 0.040 -1.609 1.783 1.127 2.497
H14 -1.995 0.333 0.110 -0.712 -0.041 1.614
H15 0.833 1.756 -1.548 -0.038 -0.020 -0.135
H16 -1.334 2.748 -1.885 -0.099 -0.199 0.055
H17 -0.014 2.399 1.133 -0.038 -0.005 -0.061

Bond to hydrogen, length, relaxed length, force on H away from its neighbour:
C1–H8 1.091 1.091 0.004
C1–H9 1.090 1.090 0.016
C1–H10 1.085 1.085 0.002
C4–H11 1.094 1.094 -0.103
C4–H12 1.096 1.096 -0.102
C5–H13 1.420 1.094 -3.233
C5–H14 1.049 1.093 1.457
Si6–H15 1.484 1.484 0.023
Si6–H16 1.475 1.475 -0.085
O7–H17 0.961 0.961 -0.060

C#C/C=C/[C@@H](OC=C)c1ccc(N)cc1

Energy above the relaxed shape: 2.256 eV

atom x y z Fx Fy Fz
C1 -0.655 -5.173 -0.604 -0.043 -6.968 -0.363
C2 -0.459 -4.029 -0.442 0.527 4.243 -0.657
C3 -0.243 -2.622 -0.512 -1.033 0.915 0.018
C4 -0.783 -1.748 -1.395 0.731 -1.439 0.433
C5 -0.626 -0.281 -1.410 1.579 2.006 -0.990
O6 -1.881 0.299 -1.558 -2.558 -0.325 -0.458
C7 -2.040 1.602 -1.963 2.604 -3.163 1.364
C8 -1.051 2.421 -2.043 4.455 4.328 -1.884
C9 0.015 0.305 -0.225 3.395 0.742 5.357
C10 1.512 0.478 -0.079 -4.813 -0.491 -0.418
C11 2.073 0.867 1.103 0.636 0.658 -0.376
C12 1.373 1.210 2.237 -3.111 -0.690 -0.092
N13 1.932 1.544 3.424 4.982 1.822 0.264
C14 -0.020 1.070 2.240 0.191 -1.996 -5.158
C15 -0.685 0.547 1.052 2.371 0.496 -1.633
H16 -0.587 -6.320 -0.674 -0.447 2.743 0.166
H17 0.249 -2.198 0.316 0.797 0.429 0.936
H18 -1.290 -2.164 -2.217 -0.829 -0.296 -0.963
H19 0.005 0.097 -2.291 -0.572 -0.969 0.661
H20 -2.997 1.850 -2.113 -3.395 0.631 -0.559
H21 -1.181 3.477 -2.509 -0.169 -1.968 1.102
H22 0.082 2.204 -1.915 -2.416 0.063 0.040
H23 2.062 0.307 -0.958 1.004 -0.172 -0.810
H24 3.108 1.088 1.133 1.079 -0.157 -0.091
H25 1.363 2.104 4.008 -0.590 0.437 0.481
H26 2.893 2.073 3.275 -2.603 -1.549 0.636
H27 -0.630 1.157 3.045 -1.302 0.607 2.524
H28 -1.741 0.381 0.998 -0.471 0.062 0.468

Bond to hydrogen, length, relaxed length, force on H away from its neighbour:
C1–H16 1.151 1.062 -2.770
C3–H17 1.052 1.083 1.282
C4–H18 1.052 1.083 1.270
C5–H19 1.148 1.097 -1.141
C7–H20 1.000 1.080 3.490
C8–H21 1.162 1.078 -2.212
C8–H22 1.161 1.078 -2.366
C10–H23 1.051 1.084 1.231
C11–H24 1.059 1.083 1.019
N13–H25 0.989 1.007 0.871
N13–H26 1.107 1.007 -3.085
C14–H27 1.014 1.083 2.840
C15–H28 1.070 1.081 0.431

COc1ccc([C@@H]2O[C@@H]2c2ccc(Cl)cc2)cc1

Energy above the relaxed shape: 1.140 eV

atom x y z Fx Fy Fz
C1 0.188 3.635 2.732 -0.005 -0.034 -0.022
O2 1.039 2.510 2.836 -0.010 0.013 0.012
C3 1.193 1.751 1.720 0.009 0.002 -0.014
C4 2.018 0.631 1.858 -0.041 0.034 0.050
C5 2.236 -0.202 0.777 0.008 -0.064 -0.067
C6 1.633 0.053 -0.459 0.376 0.610 0.032
C7 1.861 -0.889 -1.581 1.756 1.860 1.553
O8 1.208 -0.626 -2.822 -0.234 2.369 -0.729
C9 0.735 -1.595 -2.004 2.239 -8.267 -3.622
C10 -0.571 -1.780 -1.523 -2.386 1.325 1.147
C11 -0.915 -2.736 -0.567 0.146 -0.089 0.007
C12 -2.183 -2.749 -0.001 0.076 -0.002 -0.127
C13 -3.112 -1.799 -0.407 -0.018 0.042 -0.014
Cl14 -4.694 -1.803 0.298 0.009 -0.002 0.003
C15 -2.795 -0.849 -1.367 -0.085 -0.022 -0.117
C16 -1.519 -0.843 -1.920 -0.531 -0.068 0.134
C17 0.825 1.172 -0.588 0.017 0.012 0.071
C18 0.600 2.025 0.493 -0.031 -0.030 0.000
H19 -0.828 3.336 2.465 0.012 0.004 0.004
H20 0.185 4.100 3.711 0.001 0.008 0.020
H21 0.562 4.345 1.993 0.006 0.012 -0.003
H22 2.475 0.440 2.818 -0.005 -0.001 -0.022
H23 2.878 -1.067 0.894 0.007 0.017 -0.004
H24 2.882 -1.243 -1.691 -0.253 -0.355 0.076
H25 1.120 -2.718 -2.540 -1.108 2.531 1.598
H26 -0.184 -3.470 -0.254 0.023 0.026 0.013
H27 -2.451 -3.480 0.748 0.013 -0.005 -0.019
H28 -3.536 -0.126 -1.672 -0.012 -0.005 0.008
H29 -1.254 -0.111 -2.668 0.011 0.048 0.043
H30 0.372 1.387 -1.544 0.007 0.032 -0.016
H31 -0.033 2.889 0.358 0.003 -0.001 0.006

Bond to hydrogen, length, relaxed length, force on H away from its neighbour:
C1–H19 1.092 1.092 -0.013
C1–H20 1.084 1.084 0.021
C1–H21 1.091 1.091 0.012
C4–H22 1.080 1.080 -0.021
C5–H23 1.084 1.084 -0.010
C7–H24 1.086 1.086 -0.130
C9–H25 1.303 1.085 -3.167
C11–H26 1.082 1.082 0.002
C12–H27 1.080 1.080 -0.013
C15–H28 1.079 1.079 0.003
C16–H29 1.080 1.080 0.005
C17–H30 1.080 1.080 0.018
C18–H31 1.080 1.080 -0.003

O=C(O)C[C@@H]1CCC(=O)N1

Energy above the relaxed shape: 4.159 eV

atom x y z Fx Fy Fz
O1 -1.357 -0.426 -2.234 -3.379 5.308 0.193
C2 -1.782 0.706 -1.671 6.390 -9.405 0.501
O3 -2.554 1.610 -1.948 -5.111 1.163 -6.571
C4 -1.275 0.894 -0.389 7.211 0.361 5.772
C5 -0.219 -0.230 0.250 -1.530 -2.358 -3.113
C6 0.457 0.113 1.621 -1.230 -4.482 -1.060
C7 1.811 -0.777 1.478 -0.234 3.681 -0.140
C8 2.203 -0.852 -0.026 -6.974 2.042 0.317
O9 3.160 -1.151 -0.598 3.524 -1.137 -1.130
N10 0.933 -0.413 -0.762 1.303 -0.028 4.060
H11 -2.910 1.169 -2.839 0.148 2.101 1.678
H12 -1.965 0.926 0.391 -1.699 0.676 0.914
H13 -0.528 1.814 -0.262 -2.038 -1.261 -0.674
H14 -0.843 -1.295 0.313 1.475 2.590 -0.024
H15 -0.239 -0.418 2.496 1.882 2.273 -2.033
H16 0.629 1.165 1.541 0.274 0.654 1.088
H17 2.525 -0.220 2.093 0.468 -0.416 -0.403
H18 1.710 -1.721 1.903 -0.366 -1.694 0.459
H19 0.747 -0.768 -1.687 -0.111 -0.066 0.167

Bond to hydrogen, length, relaxed length, force on H away from its neighbour:
O3–H11 1.056 0.965 -2.343
C4–H12 1.042 1.091 1.830
C4–H13 1.192 1.092 -2.323
C5–H14 1.236 1.095 -2.978
C6–H15 1.238 1.086 -3.471
C6–H16 1.069 1.090 0.606
C7–H17 1.095 1.086 -0.133
C7–H18 1.040 1.091 1.760
N10–H19 1.008 1.007 -0.110